Tautomeric equilibria, computed (isolated molecules, 298.15 K, machine-learned potential, ±0.5 kcal/mol)

tautomer A: tautomer B | ΔH (A to B) (kcal/mol) | ΔG (A to B) (kcal/mol) | B at equilibrium (%)
- N#CCc1ccccc1O: N#CCC1C=CC=CC1=O | 18.6 | 18.2 | <1
- N#CCC1=CC=CCC1=O: N#CCC1C=CC=CC1=O | 3.2 | 3.5 | <1
- NC(=O)c1ccccc1O: NC(=O)C1C=CC=CC1=O | 24.8 | 24.1 | <1
- NC(=O)C1=CC=CCC1=O: NC(=O)C1C=CC=CC1=O | 3.9 | 4.2 | <1
- N=C(O)c1ccccc1O: NC(=O)C1C=CC=CC1=O | 12.0 | 10.9 | <1
- N=C(O)C1=CC=CCC1=O: NC(=O)C1C=CC=CC1=O | -8.6 | -8.7 | >99